# Heats of reaction (computed, isolated molecules, 298.15 K, ±2 kJ/mol)

{"reaction": "CCCC(CO)SC + OO (hydrogen peroxide) -> CCCC(CO)S(C)=O + O (water)", "type": "oxidation of the sulfur atom with hydrogen peroxide", "delta_h_kj_per_mol": -220.0, "delta_g_kj_per_mol": -210.5}
{"reaction": "CCCC(N)CO + C (methane) -> CC (ethane) + CCC(N)CO", "type": "exchange of groups with methane", "delta_h_kj_per_mol": 11.0, "delta_g_kj_per_mol": 8.0}